Distorted molecules: calculated positions (pm), displacements from the relaxed shape (pm), forces (nN, ±0.014) and work on the way back, half of force times distance (zJ); atoms in the order of the SMILES, hydrogens last

N#CC/C=C/C=O

{"atoms": ["N", "C", "C", "C", "C", "C", "O", "H", "H", "H", "H", "H"],
 "positions": [[-294.7, -67.3, 22.3], [-211.7, -1.7, 46.4], [-106.6, 103.5, 76.5], [34.1, 49.9, 29.2], [50.5, -61.1, -47.3], [195.9, -102.2, -93.2], [224.9, -196.6, -146.6], [-135.9, 196.6, 31.3], [-99.5, 114.5, 182.0], [105.0, 127.3, 44.0], [-27.3, -135.2, -75.1], [267.3, -19.4, -70.8]],
 "displacements": [[1.3, 7.4, -4.7], [0.5, -3.8, -1.1], [-2.4, 6.1, 4.3], [5.4, -1.8, 9.4], [-2.2, 2.2, -3.8], [6.8, -8.3, -4.1], [5.1, -1.4, 0.9], [-4.8, 3.7, 4.6], [-2.1, -0.8, 2.3], [-5.7, 6.7, 7.3], [-2.6, 1.1, -11.7], [2.6, -2.9, -4.6]],
 "forces": [[-12.394, -10.376, -3.659], [13.462, 12.6, 4.207], [0.871, -4.971, -1.678], [-4.261, -0.378, -2.146], [2.374, -0.599, 0.42], [-5.583, 12.878, 6.667], [2.973, -11.152, -5.971], [0.143, 0.473, -0.447], [-0.309, 0.418, 1.46], [2.004, 0.021, 0.242], [0.497, 1.271, 0.727], [0.22, -0.185, 0.175]],
 "work": [[38.0], [23.0], [20.0], [21.0], [4.0], [86.0], [-13.0], [0.0], [-2.0], [5.0], [4.0], [0.0]]}

Sum of the work: 187 zJ. Energy above the relaxed shape: 183 zJ

C=CCCCC(=O)OC

{"atoms": ["C", "C", "C", "C", "C", "C", "O", "O", "C", "H", "H", "H", "H", "H", "H", "H", "H", "H", "H", "H", "H"],
 "positions": [[120.9, 67.5, 245.4], [-22.6, 105.5, 216.0], [-85.2, 165.1, 93.2], [-179.5, 92.4, 25.4], [-111.4, -66.1, -1.4], [0.4, -55.1, -114.4], [4.5, 52.3, -196.3], [51.5, -189.2, -134.2], [148.2, -199.6, -240.1], [189.2, 60.4, 164.2], [134.0, 23.8, 326.9], [-86.2, 69.3, 289.6], [12.0, 183.2, 38.1], [-106.3, 261.8, 108.0], [-246.4, 60.4, 83.5], [-208.6, 130.5, -61.2], [-205.1, -111.9, -63.9], [-65.5, -114.5, 70.5], [223.2, -267.8, -227.7], [247.7, -95.9, -233.0], [111.2, -165.3, -331.0]],
 "displacements": [[4.7, 10.6, 6.7], [-12.7, 10.9, -1.9], [-25.7, 6.3, 1.1], [-13.7, 17.7, 4.4], [3.4, -4.2, 20.8], [8.6, -1.5, 13.8], [-9.8, 10.1, 1.6], [-8.0, -20.1, 4.0], [-12.1, -29.4, -0.2], [-3.0, -12.5, 0.8], [-12.6, 13.8, -4.3], [-2.5, -7.5, -6.1], [-12.1, 6.5, 13.6], [-3.3, 5.6, -7.9], [4.8, 0.2, -4.0], [-7.0, 1.5, 5.2], [-9.2, 9.8, 0.4], [9.4, 4.0, 8.6], [17.2, 0.5, 6.9], [13.9, -3.5, -12.2], [-4.5, -11.7, 6.6]],
 "forces": [[-12.173, 7.542, -13.41], [8.645, -2.493, 1.075], [12.569, 0.995, 2.237], [8.353, -9.172, -3.59], [-5.349, 7.566, -12.4], [-3.919, 4.658, -5.812], [1.514, -10.557, 6.937], [1.116, 4.946, -0.722], [3.127, 9.607, 2.898], [1.09, 0.834, -0.434], [2.196, -5.794, 11.127], [-2.028, -0.313, 2.65], [-1.709, -0.583, -0.958], [-2.471, 5.886, 1.792], [-9.865, -2.852, 6.991], [-2.187, 2.177, -5.896], [4.006, 0.306, 3.012], [1.779, -3.948, 6.556], [1.155, -4.459, 0.242], [-4.582, -3.581, 0.394], [-1.264, -0.76, -2.686]],
 "work": [[34.0], [70.0], [157.0], [146.0], [154.0], [60.0], [55.0], [56.0], [160.0], [7.0], [78.0], [4.0], [-2.0], [-13.0], [38.0], [6.0], [16.0], [-29.0], [-10.0], [28.0], [2.0]]}

Sum of the work: 1017 zJ. Energy above the relaxed shape: 1144 zJ

C=C/C(CCCO)=N/C

{"atoms": ["C", "C", "C", "C", "C", "C", "O", "N", "C", "H", "H", "H", "H", "H", "H", "H", "H", "H", "H", "H", "H", "H"],
 "positions": [[215.2, 110.5, 170.8], [89.0, 149.8, 145.2], [-16.5, 57.9, 92.2], [16.8, -81.8, 55.6], [97.7, -91.9, -71.0], [19.8, -50.9, -194.7], [-86.6, -139.3, -217.5], [-131.8, 116.2, 81.8], [-245.7, 37.8, 34.2], [289.1, 182.9, 210.7], [247.4, 7.4, 162.8], [58.0, 252.1, 153.0], [-72.0, -140.6, 46.6], [76.7, -122.6, 139.0], [128.7, -197.5, -87.9], [188.3, -31.6, -65.9], [89.2, -48.4, -283.4], [-13.9, 50.0, -180.5], [-131.0, -114.9, -292.9], [-329.2, 104.5, 24.0], [-223.4, -15.1, -54.1], [-277.0, -39.0, 114.0]],
 "displacements": [[0.2, -1.6, -3.2], [-1.3, 0.3, 2.1], [-0.3, -3.4, -0.5], [-1.6, -0.3, -2.1], [-1.3, 0.3, 1.4], [-2.5, -2.5, 0.3], [-1.3, 0.4, -2.8], [0.0, 0.5, -1.0], [-0.8, 2.3, -3.9], [3.2, -0.8, -2.0], [-1.9, -2.8, 0.2], [-1.2, -0.1, -3.9], [0.0, 0.6, -2.3], [-0.5, 1.5, -0.1], [-1.4, -1.7, -1.3], [-0.9, -0.2, -0.8], [0.3, 0.6, -1.7], [1.7, -3.4, 1.3], [0.8, 0.0, 1.8], [0.7, 3.1, 1.1], [1.2, 3.5, 0.3], [-4.7, -1.2, -0.4]],
 "forces": [[0.255, 1.364, 0.994], [0.686, -2.107, -1.036], [-1.026, 3.093, 0.546], [1.174, -0.341, 1.559], [0.41, -1.716, -1.801], [2.352, 0.276, -1.274], [1.854, -1.931, 4.288], [0.73, -1.047, 0.105], [-0.26, -0.8, 3.961], [-0.894, -0.956, -0.625], [-0.066, 0.199, -0.114], [-0.129, 0.436, 0.287], [-0.809, -0.616, -0.011], [-0.461, -0.061, -0.489], [-0.16, 0.97, 0.444], [-0.082, 0.052, 0.034], [-0.834, -0.217, 1.198], [-0.744, 1.141, 0.04], [-2.338, 1.358, -4.042], [-0.494, 0.309, -0.513], [0.058, -0.947, -1.875], [0.777, 1.538, -1.681]],
 "work": [[3.0], [2.0], [5.0], [3.0], [2.0], [3.0], [8.0], [0.0], [9.0], [0.0], [0.0], [1.0], [0.0], [0.0], [1.0], [0.0], [1.0], [3.0], [5.0], [0.0], [2.0], [2.0]]}

Sum of the work: 49 zJ. Energy above the relaxed shape: 48 zJ

N#CCc1cccc(C2CCC2)c1

{"atoms": ["N", "C", "C", "C", "C", "C", "C", "C", "C", "C", "C", "C", "C", "H", "H", "H", "H", "H", "H", "H", "H", "H", "H", "H", "H", "H"],
 "positions": [[-57.2, 414.2, 119.0], [30.4, 345.8, 150.6], [140.8, 258.2, 188.9], [132.6, 119.6, 128.3], [221.6, 22.2, 173.3], [218.1, -105.3, 119.1], [125.9, -136.6, 19.4], [36.6, -40.3, -26.7], [-62.1, -71.5, -134.8], [-120.1, -214.2, -148.0], [-253.8, -150.0, -190.5], [-207.3, -19.2, -122.9], [40.8, 87.7, 29.1], [233.9, 306.7, 158.8], [142.5, 251.5, 297.8], [293.0, 46.1, 251.2], [286.7, -180.9, 154.6], [123.2, -236.5, -22.0], [-21.4, -40.6, -231.5], [-71.7, -283.5, -216.7], [-128.5, -260.8, -49.8], [-373.3, -209.6, -144.0], [-259.4, -138.5, -298.6], [-232.0, 75.3, -170.4], [-237.7, -16.0, -18.2], [-29.3, 162.8, -5.4]],
 "displacements": [[0.0, 0.0, 0.0], [0.0, 0.0, 0.0], [0.0, 0.0, 0.0], [0.0, 0.0, 0.0], [0.0, 0.0, 0.0], [0.0, 0.0, 0.0], [0.0, 0.0, 0.0], [0.0, 0.0, 0.0], [0.0, 0.0, 0.0], [0.0, 0.0, 0.0], [0.0, 0.0, 0.0], [0.0, 0.0, 0.0], [0.0, 0.0, 0.0], [0.0, 0.0, 0.0], [0.0, 0.0, 0.0], [0.0, 0.0, 0.0], [0.0, 0.0, 0.0], [0.0, 0.0, 0.0], [0.0, 0.0, 0.0], [0.0, 0.0, 0.0], [0.0, 0.0, 0.0], [-27.5, -13.8, 10.7], [0.0, 0.0, 0.0], [0.0, 0.0, 0.0], [0.0, 0.0, 0.0], [0.0, 0.0, 0.0]],
 "forces": [[-0.149, 0.117, -0.056], [0.149, -0.121, 0.053], [0.041, 0.018, 0.011], [-0.025, 0.009, -0.037], [0.035, 0.041, 0.07], [-0.013, -0.074, -0.058], [0.011, 0.048, 0.047], [-0.008, -0.085, 0.033], [-0.156, -0.018, -0.236], [-0.194, -0.273, 0.145], [-4.819, -2.421, 2.238], [-0.307, -0.1, 0.211], [0.001, 0.063, 0.015], [-0.03, -0.018, 0.009], [-0.006, -0.005, -0.013], [-0.025, -0.01, -0.029], [-0.008, 0.021, -0.005], [-0.004, -0.024, -0.014], [0.013, -0.003, 0.03], [-0.067, 0.017, -0.001], [0.029, 0.017, -0.012], [5.989, 3.006, -2.48], [-0.437, -0.221, 0.13], [-0.058, -0.001, -0.035], [0.039, 0.028, -0.028], [0.001, -0.007, 0.012]],
 "work": [[0.0], [0.0], [0.0], [0.0], [0.0], [0.0], [0.0], [0.0], [0.0], [0.0], [0.0], [0.0], [0.0], [0.0], [0.0], [0.0], [0.0], [0.0], [0.0], [0.0], [0.0], [116.0], [0.0], [0.0], [0.0], [0.0]]}

Sum of the work: 116 zJ. Energy above the relaxed shape: 159 zJ

C=C(C)C[C@@H](C=O)P(C)C

{"atoms": ["C", "C", "C", "C", "C", "C", "O", "P", "C", "C", "H", "H", "H", "H", "H", "H", "H", "H", "H", "H", "H", "H", "H", "H", "H"],
 "positions": [[190.1, 24.6, -252.8], [137.0, 96.1, -153.3], [88.9, 234.6, -174.9], [124.5, 34.9, -15.8], [-24.5, 21.7, 26.9], [-97.9, -60.8, -64.1], [-221.0, -48.5, -90.7], [-38.4, -37.0, 202.1], [-221.7, -29.6, 232.1], [-17.3, -217.5, 181.0], [199.6, 62.1, -350.8], [221.0, -81.2, -235.2], [143.5, 303.2, -102.1], [114.2, 268.4, -269.3], [-18.1, 247.2, -153.4], [169.7, -59.9, -8.1], [174.2, 103.1, 57.7], [-76.8, 124.2, 32.8], [-42.4, -149.9, -108.4], [-270.1, -75.0, 143.4], [-245.2, -81.9, 324.3], [-248.1, 77.2, 239.5], [-27.3, -264.5, 276.3], [-98.7, -262.3, 115.5], [77.5, -243.4, 139.2]],
 "displacements": [[-0.2, 2.0, -2.0], [-1.3, 0.7, -1.6], [-3.3, -2.0, -2.6], [2.8, -3.8, -2.6], [0.9, -4.8, -1.5], [3.7, 0.9, 1.0], [-2.1, 0.1, 1.6], [-1.0, 0.1, -1.8], [-3.1, -0.7, 2.4], [2.2, 1.4, 1.0], [-1.9, -1.1, -0.4], [-2.2, -2.1, -0.9], [1.2, -0.7, 0.2], [1.1, -1.9, 4.4], [-3.0, 1.0, 1.5], [0.6, -0.3, 0.5], [1.4, 1.0, -1.8], [-2.7, 0.0, 1.6], [1.4, -3.7, -1.3], [4.5, -0.7, -4.7], [-3.2, -1.5, 1.4], [1.2, 2.0, -0.6], [-1.3, 1.2, -1.8], [-2.1, -0.5, -0.6], [-1.2, -1.1, 0.3]],
 "forces": [[0.089, -2.42, 1.786], [0.308, -1.551, -0.125], [0.384, 1.151, 4.909], [-1.534, 3.654, 1.186], [0.299, 4.353, 1.079], [-5.867, -2.801, -3.14], [5.162, -0.336, 1.081], [0.078, -0.064, 1.06], [0.965, 0.44, -1.783], [-2.908, -0.614, -1.776], [0.174, 0.661, -1.558], [-0.252, 1.658, -0.32], [-1.12, -1.126, -1.139], [0.296, 0.961, -3.131], [0.446, -0.146, -0.37], [1.157, -1.877, -0.245], [-0.531, -0.942, -0.693], [1.343, -2.161, -0.317], [-0.716, 1.396, 0.562], [-0.214, 0.39, 1.032], [-0.086, -0.025, -0.004], [-0.156, -0.822, 0.061], [0.101, -0.449, 1.153], [1.476, 0.807, 1.057], [1.106, -0.135, -0.366]],
 "work": [[4.0], [1.0], [8.0], [11.0], [11.0], [14.0], [5.0], [1.0], [4.0], [5.0], [0.0], [1.0], [0.0], [8.0], [1.0], [-1.0], [0.0], [2.0], [3.0], [3.0], [0.0], [1.0], [1.0], [2.0], [1.0]]}

Sum of the work: 86 zJ. Energy above the relaxed shape: 87 zJ